Computed electron affinities of radicals (gas phase, 298.15 K, ±0.019 eV):

| radical | anion | electron affinity (eV) |
| --- | --- | --- |
| [NH]CCCCCCl | [NH-]CCCCCCl | 0.943 |
| [NH]CCCCCN | [NH-]CCCCCN | 0.792 |
| [NH]CCCCF | [NH-]CCCCF | 0.916 |
| NCCCC[S] | NCCCC[S-] | 2.129 |